## Enthalpies of homolysis (calculated, isolated molecules, 298.15 K, ±2 kJ/mol)

### Brc1cccc(NCC2CC2)c1

bond: radicals formed | enthalpy of homolysis (kJ/mol)
C-Br: [Br] + [c]1cccc(NCC2CC2)c1 | 345
C-N: Brc1c[c]ccc1 + [NH]CC1CC1 | 425
C-N: [NH]c1cccc(Br)c1 + [CH2]C1CC1 | 302
C-C: [CH2]Nc1cccc(Br)c1 + [CH]1CC1 | 380
C-H: Brc1[c]ccc(NCC2CC2)c1 + [H] | 481
C-H: Brc1c[c]cc(NCC2CC2)c1 + [H] | 470
C-H: Brc1cc[c]c(NCC2CC2)c1 + [H] | 474
N-H: Brc1cccc([N]CC2CC2)c1 + [H] | 375
C-H: Brc1cccc(N[CH]C2CC2)c1 + [H] | 379
C-H: Brc1cccc(NC[C]2CC2)c1 + [H] | 449
C-H: Brc1cccc(NCC2[CH]C2)c1 + [H] | 457
C-H: Brc1[c]c(NCC2CC2)ccc1 + [H] | 476

### Brc1cccc(NCCc2ccccc2)c1

C-Br: [Br] + [c]1cccc(NCCc2ccccc2)c1 | 344
C-N: Brc1c[c]ccc1 + [NH]CCc1ccccc1 | 429
C-N: [NH]c1cccc(Br)c1 + [CH2]Cc1ccccc1 | 319
C-C: [CH2]Nc1cccc(Br)c1 + [CH2]c1ccccc1 | 295
C-C: [CH2]CNc1cccc(Br)c1 + [c]1ccccc1 | 438
C-H: Brc1[c]ccc(NCCc2ccccc2)c1 + [H] | 481
C-H: Brc1c[c]cc(NCCc2ccccc2)c1 + [H] | 470
C-H: Brc1cc[c]c(NCCc2ccccc2)c1 + [H] | 472
N-H: Brc1cccc([N]CCc2ccccc2)c1 + [H] | 372
C-H: Brc1cccc(N[CH]Cc2ccccc2)c1 + [H] | 383
C-H: Brc1cccc(NC[CH]c2ccccc2)c1 + [H] | 377
C-H: Brc1cccc(NCCc2[c]cccc2)c1 + [H] | 470
C-H: Brc1cccc(NCCc2c[c]ccc2)c1 + [H] | 470
C-H: Brc1cccc(NCCc2cc[c]cc2)c1 + [H] | 472
C-H: Brc1[c]c(NCCc2ccccc2)ccc1 + [H] | 474

### C#CCNc1cccc(-c2ccccc2)c1

C-C: [C]#C + [CH2]Nc1cccc(-c2ccccc2)c1 | 479
C-N: C#C[CH2] + [NH]c1cccc(-c2ccccc2)c1 | 253
C-N: C#CC[NH] + [c]1cccc(-c2ccccc2)c1 | 423
C-C: C#CCNc1c[c]ccc1 + [c]1ccccc1 | 494
C-H: [C]#CCNc1cccc(-c2ccccc2)c1 + [H] | 554
C-H: C#C[CH]Nc1cccc(-c2ccccc2)c1 + [H] | 336
N-H: C#CC[N]c1cccc(-c2ccccc2)c1 + [H] | 373
C-H: C#CCNc1[c]ccc(-c2ccccc2)c1 + [H] | 475
C-H: C#CCNc1c[c]cc(-c2ccccc2)c1 + [H] | 471
C-H: C#CCNc1cc[c]c(-c2ccccc2)c1 + [H] | 475
C-H: C#CCNc1cccc(-c2[c]cccc2)c1 + [H] | 471
C-H: C#CCNc1cccc(-c2c[c]ccc2)c1 + [H] | 470
C-H: C#CCNc1cccc(-c2cc[c]cc2)c1 + [H] | 472
C-H: C#CCNc1[c]c(-c2ccccc2)ccc1 + [H] | 470

### C#CCNc1cccc(Br)c1

C-C: [C]#C + [CH2]Nc1cccc(Br)c1 | 478
C-N: C#C[CH2] + [NH]c1cccc(Br)c1 | 255
C-N: C#CC[NH] + Brc1c[c]ccc1 | 424
C-Br: C#CCNc1c[c]ccc1 + [Br] | 344
C-H: [C]#CCNc1cccc(Br)c1 + [H] | 556
C-H: C#C[CH]Nc1cccc(Br)c1 + [H] | 336
N-H: C#CC[N]c1cccc(Br)c1 + [H] | 376
C-H: C#CCNc1[c]ccc(Br)c1 + [H] | 474
C-H: C#CCNc1c[c]cc(Br)c1 + [H] | 471
C-H: C#CCNc1cc[c]c(Br)c1 + [H] | 481
C-H: C#CCNc1[c]c(Br)ccc1 + [H] | 476

### C#CCNc1cccc(C(=O)O)c1

C-C: [C]#C + [CH2]Nc1cccc(C(=O)O)c1 | 478
C-N: C#C[CH2] + [NH]c1cccc(C(=O)O)c1 | 256
C-N: C#CC[NH] + O=C(O)c1c[c]ccc1 | 425
C-C: C#CCNc1c[c]ccc1 + O=[C]O | 448
C-O: C#CCNc1cccc([C]=O)c1 + [OH] | 458
C-H: [C]#CCNc1cccc(C(=O)O)c1 + [H] | 556
C-H: C#C[CH]Nc1cccc(C(=O)O)c1 + [H] | 336
N-H: C#CC[N]c1cccc(C(=O)O)c1 + [H] | 377
C-H: C#CCNc1[c]ccc(C(=O)O)c1 + [H] | 471
C-H: C#CCNc1c[c]cc(C(=O)O)c1 + [H] | 472
C-H: C#CCNc1cc[c]c(C(=O)O)c1 + [H] | 480
O-H: C#CCNc1cccc(C([O])=O)c1 + [H] | 457
C-H: C#CCNc1[c]c(C(=O)O)ccc1 + [H] | 476

### C#CCNc1cccc(C(=O)OC)c1

C-C: [C]#C + [CH2]Nc1cccc(C(=O)OC)c1 | 477
C-N: C#C[CH2] + COC(=O)c1cccc([NH])c1 | 255
C-N: C#CC[NH] + COC(=O)c1c[c]ccc1 | 424
C-C: C#CCNc1c[c]ccc1 + CO[C]=O | 451
C-O: C#CCNc1cccc([C]=O)c1 + C[O] | 419
C-O: C#CCNc1cccc(C([O])=O)c1 + [CH3] | 364
C-H: [C]#CCNc1cccc(C(=O)OC)c1 + [H] | 555
C-H: C#C[CH]Nc1cccc(C(=O)OC)c1 + [H] | 335
N-H: C#CC[N]c1cccc(C(=O)OC)c1 + [H] | 376
C-H: C#CCNc1[c]ccc(C(=O)OC)c1 + [H] | 471
C-H: C#CCNc1c[c]cc(C(=O)OC)c1 + [H] | 471
C-H: C#CCNc1cc[c]c(C(=O)OC)c1 + [H] | 480
C-H: C#CCNc1cccc(C(=O)O[CH2])c1 + [H] | 414
C-H: C#CCNc1[c]c(C(=O)OC)ccc1 + [H] | 475